A distorted molecule: calculated positions (Å) and forces (meV/Å, ±9); atoms in the order of the SMILES, hydrogens last

## N[C@H](O)/C=C/c1ccc([N+](=O)[O-])cc1

Energy above the relaxed shape: 5612 meV

atom	x (Å)	y (Å)	z (Å)	Fx (meV/Å)	Fy (meV/Å)	Fz (meV/Å)
N1	-0.399	1.075	-4.024	3338	131	-3773
C2	0.162	-0.073	-3.321	-3194	-3675	-11380
O3	-0.918	-1.177	-3.499	1138	955	2729
C4	0.226	0.007	-2.037	4536	6669	10501
C5	-0.290	-0.565	-0.966	-1414	-1953	755
C6	-0.104	-0.378	0.476	1832	3011	3029
C7	-0.465	-1.259	1.563	-3608	-4176	-11025
C8	-0.236	-1.225	2.805	2912	6987	5542
C9	0.303	0.106	3.188	1866	765	47
N10	0.621	0.429	4.665	-2605	-4724	327
O11	0.221	-0.591	5.504	1824	4257	-2651
O12	1.097	1.493	4.951	7	-343	533
C13	0.773	1.188	2.225	-1836	-4598	5856
C14	0.524	0.870	0.990	-1110	392	-7902
H15	-1.299	1.326	-3.798	-2240	193	1467
H16	-0.463	1.019	-5.134	802	-394	3304
H17	1.133	-0.500	-3.869	-1887	1291	1144
H18	-0.857	-1.406	-4.376	38	-930	-3101
H19	0.926	1.033	-1.776	-1520	-2775	-494
H20	-0.972	-1.359	-1.201	-238	-601	24
H21	-1.109	-2.203	1.118	1683	2067	1241
H22	-0.626	-1.760	3.576	-760	-1968	1701
H23	1.198	2.023	2.676	570	1438	186
H24	0.700	1.709	0.147	-135	-2019	1943